Computed proton affinities of C=CCCC(=O)OC(C=C)c1ccco1 (gas phase, 298.15 K, machine-learned potential, ±0.6 kcal/mol)

ion formed: atom, proton affinity (kcal/mol)
C=CCCC(=[OH+])OC(C=C)c1ccco1: O, 207.6